Bond lengths and angles, calculated (isolated molecules, atoms numbered as in the SMILES, hydrogens last):

C=Cc1ccccc1/C=N/[C@H]1[C@H](S(=O)(=O)CC(=O)CF)CCN1C

| bond | length (Å) |
| --- | --- |
| C1=C2 | 1.336 |
| C2-C3 | 1.473 |
| C3:C4 | 1.400 |
| C4:C5 | 1.385 |
| C5:C6 | 1.394 |
| C6:C7 | 1.384 |
| C7:C8 | 1.399 |
| C8-C9 | 1.471 |
| C9=N10 | 1.275 |
| N10-C11 | 1.459 |
| C11-C12 | 1.536 |
| C12-S13 | 1.782 |
| S13=O14 | 1.437 |
| S13=O15 | 1.434 |
| S13-C16 | 1.802 |
| C16-C17 | 1.520 |
| C17=O18 | 1.205 |
| C17-C19 | 1.510 |
| C19-F20 | 1.365 |
| C12-C21 | 1.541 |
| C21-C22 | 1.529 |
| C22-N23 | 1.458 |
| N23-C24 | 1.449 |
| C8:C3 | 1.406 |
| N23-C11 | 1.450 |
| C1-H25 | 1.082 |
| C1-H26 | 1.080 |
| C2-H27 | 1.084 |
| C4-H28 | 1.082 |
| C5-H29 | 1.081 |
| C6-H30 | 1.081 |
| C7-H31 | 1.081 |
| C9-H32 | 1.093 |
| C11-H33 | 1.095 |
| C12-H34 | 1.090 |
| C16-H35 | 1.091 |
| C16-H36 | 1.089 |
| C19-H37 | 1.092 |
| C19-H38 | 1.093 |
| C21-H39 | 1.089 |
| C21-H40 | 1.086 |
| C22-H41 | 1.089 |
| C22-H42 | 1.096 |
| C24-H43 | 1.096 |
| C24-H44 | 1.089 |
| C24-H45 | 1.090 |

| angle | value (degrees) |
| --- | --- |
| C1-C2-C3 | 125.7 |
| C2-C3-C4 | 117.7 |
| C2-C3-C8 | 123.7 |
| C4-C3-C8 | 118.5 |
| C3-C4-C5 | 121.3 |
| C4-C5-C6 | 119.9 |
| C5-C6-C7 | 119.6 |
| C6-C7-C8 | 121.0 |
| C7-C8-C9 | 118.7 |
| C7-C8-C3 | 119.6 |
| C9-C8-C3 | 121.5 |
| C8-C9-N10 | 122.0 |
| C9-N10-C11 | 115.6 |
| N10-C11-C12 | 108.1 |

C=Cc1ccccc1/C=N\[C@H]1[C@@H](S(=O)(=O)CC(=O)CF)CCN1C

| bond | length (Å) |
| --- | --- |
| C1=C2 | 1.338 |
| C2-C3 | 1.471 |
| C3:C4 | 1.400 |
| C4:C5 | 1.387 |
| C5:C6 | 1.391 |
| C6:C7 | 1.389 |
| C7:C8 | 1.397 |
| C8-C9 | 1.487 |
| C9=N10 | 1.274 |
| N10-C11 | 1.460 |
| C11-C12 | 1.534 |
| C12-S13 | 1.778 |
| S13=O14 | 1.432 |
| S13=O15 | 1.439 |
| S13-C16 | 1.788 |
| C16-C17 | 1.517 |
| C17=O18 | 1.206 |
| C17-C19 | 1.516 |
| C19-F20 | 1.381 |
| C12-C21 | 1.525 |
| C21-C22 | 1.522 |
| C22-N23 | 1.463 |
| N23-C24 | 1.449 |
| C8:C3 | 1.405 |
| N23-C11 | 1.462 |
| C1-H25 | 1.081 |
| C1-H26 | 1.081 |
| C2-H27 | 1.085 |
| C4-H28 | 1.082 |
| C5-H29 | 1.081 |
| C6-H30 | 1.081 |
| C7-H31 | 1.083 |
| C9-H32 | 1.089 |
| C11-H33 | 1.091 |
| C12-H34 | 1.095 |
| C16-H35 | 1.087 |
| C16-H36 | 1.090 |
| C19-H37 | 1.087 |
| C19-H38 | 1.089 |
| C21-H39 | 1.090 |
| C21-H40 | 1.086 |
| C22-H41 | 1.089 |
| C22-H42 | 1.100 |
| C24-H43 | 1.089 |
| C24-H44 | 1.100 |
| C24-H45 | 1.089 |

| angle | value (degrees) |
| --- | --- |
| C1-C2-C3 | 127.5 |
| C2-C3-C4 | 117.8 |
| C2-C3-C8 | 123.9 |
| C4-C3-C8 | 118.3 |
| C3-C4-C5 | 121.5 |
| C4-C5-C6 | 119.8 |
| C5-C6-C7 | 119.7 |
| C6-C7-C8 | 120.7 |
| C7-C8-C9 | 118.4 |
| C7-C8-C3 | 120.0 |
| C9-C8-C3 | 121.4 |
| C8-C9-N10 | 128.4 |
| C9-N10-C11 | 119.1 |
| N10-C11-C12 | 110.7 |

C=Cc1ccccc1CC[C@H]1CN1

| bond | length (Å) |
| --- | --- |
| C1=C2 | 1.337 |
| C2-C3 | 1.473 |
| C3:C4 | 1.402 |
| C4:C5 | 1.385 |
| C5:C6 | 1.391 |
| C6:C7 | 1.387 |
| C7:C8 | 1.397 |
| C8-C9 | 1.507 |
| C9-C10 | 1.533 |
| C10-C11 | 1.501 |
| C11-C12 | 1.476 |
| C12-N13 | 1.474 |
| C8:C3 | 1.407 |
| N13-C11 | 1.470 |
| C1-H14 | 1.080 |
| C1-H15 | 1.082 |
| C2-H16 | 1.082 |
| C4-H17 | 1.081 |
| C5-H18 | 1.081 |
| C6-H19 | 1.081 |
| C7-H20 | 1.083 |
| C9-H21 | 1.091 |
| C9-H22 | 1.088 |
| C10-H23 | 1.091 |
| C10-H24 | 1.093 |
| C11-H25 | 1.084 |
| C12-H26 | 1.081 |
| C12-H27 | 1.081 |
| N13-H28 | 1.013 |

| angle | value (degrees) |
| --- | --- |
| C1-C2-C3 | 124.9 |
| C2-C3-C4 | 119.5 |
| C2-C3-C8 | 121.6 |
| C4-C3-C8 | 118.9 |
| C3-C4-C5 | 121.6 |
| C4-C5-C6 | 119.5 |
| C5-C6-C7 | 119.4 |
| C6-C7-C8 | 121.8 |
| C7-C8-C9 | 117.9 |
| C7-C8-C3 | 118.7 |
| C9-C8-C3 | 123.4 |
| C8-C9-C10 | 112.7 |
| C9-C10-C11 | 112.3 |
| C10-C11-C12 | 121.7 |

C=Cc1ccccc1CCCc1nncc(OC)c1[C@H](C)[C@@H]1CN1

| bond | length (Å) |
| --- | --- |
| C1=C2 | 1.337 |
| C2-C3 | 1.473 |
| C3:C4 | 1.400 |
| C4:C5 | 1.387 |
| C5:C6 | 1.391 |
| C6:C7 | 1.388 |
| C7:C8 | 1.395 |
| C8-C9 | 1.506 |
| C9-C10 | 1.528 |
| C10-C11 | 1.528 |
| C11-C12 | 1.503 |
| C12:N13 | 1.340 |
| N13:N14 | 1.323 |
| N14:C15 | 1.330 |
| C15:C16 | 1.396 |
| C16-O17 | 1.353 |
| O17-C18 | 1.420 |
| C16:C19 | 1.390 |
| C19-C20 | 1.512 |
| C20-C21 | 1.530 |
| C20-C22 | 1.512 |
| C22-C23 | 1.476 |
| C23-N24 | 1.475 |
| C8:C3 | 1.407 |
| C19:C12 | 1.403 |
| N24-C22 | 1.472 |
| C1-H25 | 1.082 |
| C1-H26 | 1.080 |
| C2-H27 | 1.083 |
| C4-H28 | 1.081 |
| C5-H29 | 1.081 |
| C6-H30 | 1.081 |
| C7-H31 | 1.083 |
| C9-H32 | 1.092 |
| C9-H33 | 1.092 |
| C10-H34 | 1.092 |
| C10-H35 | 1.092 |
| C11-H36 | 1.091 |
| C11-H37 | 1.089 |
| C15-H38 | 1.079 |
| C18-H39 | 1.090 |
| C18-H40 | 1.084 |
| C18-H41 | 1.090 |
| C20-H42 | 1.089 |
| C21-H43 | 1.089 |
| C21-H44 | 1.090 |
| C21-H45 | 1.089 |
| C22-H46 | 1.081 |
| C23-H47 | 1.081 |
| C23-H48 | 1.081 |
| N24-H49 | 1.013 |

| angle | value (degrees) |
| --- | --- |
| C1-C2-C3 | 125.5 |
| C2-C3-C4 | 120.2 |
| C2-C3-C8 | 120.9 |
| C4-C3-C8 | 118.8 |
| C3-C4-C5 | 121.4 |
| C4-C5-C6 | 119.7 |
| C5-C6-C7 | 119.5 |
| C6-C7-C8 | 121.5 |
| C7-C8-C9 | 119.1 |
| C7-C8-C3 | 119.1 |
| C9-C8-C3 | 121.7 |
| C8-C9-C10 | 112.2 |
| C9-C10-C11 | 112.4 |
| C10-C11-C12 | 111.8 |

C=Cc1ccccc1CCO

| bond | length (Å) |
| --- | --- |
| C1=C2 | 1.336 |
| C2-C3 | 1.475 |
| C3:C4 | 1.401 |
| C4:C5 | 1.386 |
| C5:C6 | 1.391 |
| C6:C7 | 1.387 |
| C7:C8 | 1.397 |
| C8-C9 | 1.507 |
| C9-C10 | 1.526 |
| C10-O11 | 1.417 |
| C8:C3 | 1.406 |
| C1-H12 | 1.080 |
| C1-H13 | 1.082 |
| C2-H14 | 1.082 |
| C4-H15 | 1.081 |
| C5-H16 | 1.081 |
| C6-H17 | 1.081 |
| C7-H18 | 1.083 |
| C9-H19 | 1.088 |
| C9-H20 | 1.092 |
| C10-H21 | 1.094 |
| C10-H22 | 1.088 |
| O11-H23 | 0.961 |

| angle | value (degrees) |
| --- | --- |
| C1-C2-C3 | 124.0 |
| C2-C3-C4 | 119.7 |
| C2-C3-C8 | 121.4 |
| C4-C3-C8 | 118.9 |
| C3-C4-C5 | 121.4 |
| C4-C5-C6 | 119.7 |
| C5-C6-C7 | 119.5 |
| C6-C7-C8 | 121.6 |
| C7-C8-C9 | 118.6 |
| C7-C8-C3 | 119.0 |
| C9-C8-C3 | 122.5 |
| C8-C9-C10 | 111.6 |
| C9-C10-O11 | 112.7 |

C=Cc1ccccc1CCc1cnc2nsnc2c1

| bond | length (Å) |
| --- | --- |
| C1=C2 | 1.337 |
| C2-C3 | 1.474 |
| C3:C4 | 1.401 |
| C4:C5 | 1.386 |
| C5:C6 | 1.391 |
| C6:C7 | 1.387 |
| C7:C8 | 1.396 |
| C8-C9 | 1.507 |
| C9-C10 | 1.542 |
| C10-C11 | 1.501 |
| C11:C12 | 1.437 |
| C12:N13 | 1.309 |
| N13:C14 | 1.359 |
| C14:N15 | 1.343 |
| N15:S16 | 1.606 |
| S16:N17 | 1.615 |
| N17:C18 | 1.341 |
| C18:C19 | 1.414 |
| C8:C3 | 1.406 |
| C19:C11 | 1.367 |
| C18:C14 | 1.430 |
| C1-H20 | 1.082 |
| C1-H21 | 1.081 |
| C2-H22 | 1.083 |
| C4-H23 | 1.081 |
| C5-H24 | 1.081 |
| C6-H25 | 1.081 |
| C7-H26 | 1.083 |
| C9-H27 | 1.089 |
| C9-H28 | 1.091 |
| C10-H29 | 1.092 |
| C10-H30 | 1.091 |
| C12-H31 | 1.085 |
| C19-H32 | 1.082 |

| angle | value (degrees) |
| --- | --- |
| C1-C2-C3 | 124.4 |
| C2-C3-C4 | 119.3 |
| C2-C3-C8 | 121.9 |
| C4-C3-C8 | 118.8 |
| C3-C4-C5 | 121.5 |
| C4-C5-C6 | 119.7 |
| C5-C6-C7 | 119.4 |
| C6-C7-C8 | 121.6 |
| C7-C8-C9 | 117.8 |
| C7-C8-C3 | 119.0 |
| C9-C8-C3 | 123.0 |
| C8-C9-C10 | 112.2 |
| C9-C10-C11 | 111.9 |
| C10-C11-C12 | 119.3 |